## Calculated conformers (isolated molecules, atoms numbered as in the SMILES, hydrogens last, machine-learned potential, ±0.4 kJ/mol)

### C#C/C=C/c1ccc(NC(=O)n2nnc(NC)n2)cc1

conformer	shape	relative energy (kJ/mol)
1	C3-C4-C5-C6 179°; C7-C8-N9-C10 -3°; C8-N9-C10-O11 0°; N9-C10-N12-N13 179°; N14-C15-N16-C17 165°; hydrogen bond N9-H···N18 2.12 Å	0.0
2	C3-C4-C5-C6 -176°; C7-C8-N9-C10 -177°; C8-N9-C10-O11 1°; N9-C10-N12-N13 1°; N14-C15-N16-C17 -165°	0.1
3	C3-C4-C5-C6 4°; C7-C8-N9-C10 0°; C8-N9-C10-O11 0°; N9-C10-N12-N13 -1°; N14-C15-N16-C17 -22°	3.3
4	C3-C4-C5-C6 -4°; C7-C8-N9-C10 -4°; C8-N9-C10-O11 -1°; N9-C10-N12-N13 179°; N14-C15-N16-C17 19°; hydrogen bond N9-H···N18 2.12 Å	3.5

### C#CCC(=O)[C@]12CC[C@H]1[C@H](C=C)[C@H](C(=O)Nc1ncccn1)OC2

conformer	shape	relative energy (kJ/mol)
1	C2-C3-C4-O5 89°; C3-C4-C6-C7 44°; C9-C10-C11-C12 -83°; C10-C13-C14-O15 52°; C13-C14-N16-C17 179°; C4 on C6 axial; C7 on C6 axial; C8 on C9 axial; C11 on C10 axial; C14 on C13 equatorial; hydrogen bond N16-H···O23 2.03 Å	0.0
2	C2-C3-C4-O5 148°; C3-C4-C6-C7 -45°; C9-C10-C11-C12 114°; C10-C13-C14-O15 88°; C13-C14-N16-C17 177°	3.9
3	C2-C3-C4-O5 -87°; C3-C4-C6-C7 -57°; C9-C10-C11-C12 119°; C10-C13-C14-O15 -106°; C13-C14-N16-C17 15°	5.1
4	C2-C3-C4-O5 133°; C3-C4-C6-C7 -38°; C9-C10-C11-C12 123°; C10-C13-C14-O15 -3°; C13-C14-N16-C17 -13°	6.1

### C#CCC(=O)[C@]12CC[C@H]1[C@@H](C=C)[C@@H](C(=O)Nc1ncccn1)OC2

conformer	shape	relative energy (kJ/mol)
1	C2-C3-C4-O5 130°; C3-C4-C6-C7 -36°; C9-C10-C11-C12 -122°; C10-C13-C14-O15 -61°; C13-C14-N16-C17 -176°; hydrogen bond N16-H···O23 2.03 Å	0.0
2	C2-C3-C4-O5 -139°; C3-C4-C6-C7 -85°; C9-C10-C11-C12 -125°; C10-C13-C14-O15 -63°; C13-C14-N16-C17 -178°; hydrogen bond N16-H···O23 2.04 Å	0.4
3	C2-C3-C4-O5 140°; C3-C4-C6-C7 -34°; C9-C10-C11-C12 0°; C10-C13-C14-O15 -74°; C13-C14-N16-C17 -180°; hydrogen bond N16-H···O23 2.03 Å	5.3
4	C2-C3-C4-O5 21°; C3-C4-C6-C7 -56°; C9-C10-C11-C12 -122°; C10-C13-C14-O15 -60°; C13-C14-N16-C17 -178°; hydrogen bond N16-H···O23 2.04 Å	7.3
5	C2-C3-C4-O5 122°; C3-C4-C6-C7 -168°; C9-C10-C11-C12 -112°; C10-C13-C14-O15 -66°; C13-C14-N16-C17 -179°; hydrogen bond N16-H···O23 2.00 Å	7.9

### C#CCC(=O)[C@]12CC[C@@H]1[C@H](C=C)[C@H](C(=O)Nc1ncccn1)OC2

conformer	shape	relative energy (kJ/mol)
1	C2-C3-C4-O5 -126°; C3-C4-C6-C7 -106°; C9-C10-C11-C12 124°; C10-C13-C14-O15 65°; C13-C14-N16-C17 176°; C4 on C6 axial; C7 on C6 equatorial; C8 on C9 equatorial; C11 on C10 axial; C14 on C13 equatorial; hydrogen bond N16-H···O23 2.04 Å	0.0
2	C2-C3-C4-O5 -105°; C3-C4-C6-C7 -135°; C9-C10-C11-C12 113°; C10-C13-C14-O15 -103°; C13-C14-N16-C17 12°; C4 on C6 axial; C7 on C6 equatorial; C8 on C9 equatorial; C11 on C10 axial; C14 on C13 equatorial	5.6
3	C2-C3-C4-O5 15°; C3-C4-C6-C7 -143°; C9-C10-C11-C12 -118°; C10-C13-C14-O15 47°; C13-C14-N16-C17 179°; C4 on C6 axial; C7 on C6 equatorial; C8 on C9 equatorial; C11 on C10 axial; C14 on C13 equatorial; hydrogen bond N16-H···O23 2.04 Å	7.5
4	C2-C3-C4-O5 9°; C3-C4-C6-C7 -164°; C9-C10-C11-C12 26°; C10-C13-C14-O15 57°; C13-C14-N16-C17 179°; C4 on C6 axial; C7 on C6 equatorial; C8 on C9 equatorial; C11 on C10 axial; C14 on C13 equatorial; hydrogen bond N16-H···O23 2.02 Å	8.9
5	C2-C3-C4-O5 -96°; C3-C4-C6-C7 -146°; C9-C10-C11-C12 92°; C10-C13-C14-O15 5°; C13-C14-N16-C17 -15°; C4 on C6 axial; C7 on C6 equatorial; C8 on C9 equatorial; C11 on C10 axial; C14 on C13 equatorial	12.9

### C#CCC(=O)[C@H]1c2ncn([C@H](N)Cl)c2[C@@H](C(C)C)C[C@@H]1O

conformer	shape	relative energy (kJ/mol)
1	C2-C3-C4-O5 -6°; C3-C4-C6-C7 51°; C9-N10-C11-N12 44°; N10-C11-N12-H28 -172°; C14-C15-C16-C17 -60°; hydrogen bond O21-H···O5 2.21 Å	0.0
2	C2-C3-C4-O5 -1°; C3-C4-C6-C7 12°; C9-N10-C11-N12 80°; N10-C11-N12-H28 -178°; C14-C15-C16-C17 178°	5.1
3	C2-C3-C4-O5 7°; C3-C4-C6-C7 -18°; C9-N10-C11-N12 -145°; N10-C11-N12-H28 64°; C14-C15-C16-C17 63°; hydrogen bond O21-H···O5 2.08 Å	5.7
4	C2-C3-C4-O5 -110°; C3-C4-C6-C7 71°; C9-N10-C11-N12 -141°; N10-C11-N12-H28 63°; C14-C15-C16-C17 179°	7.4
5	C2-C3-C4-O5 0°; C3-C4-C6-C7 65°; C9-N10-C11-N12 64°; N10-C11-N12-H28 -67°; C14-C15-C16-C17 66°; hydrogen bond O21-H···O5 2.25 Å	7.9

### C#CCC(=O)[C@H]1c2ncn([C@@H](N)Cl)c2[C@@H](C(C)C)C[C@H]1O

conformer	shape	relative energy (kJ/mol)
1	C2-C3-C4-O5 15°; C3-C4-C6-C7 68°; C9-N10-C11-N12 -119°; N10-C11-N12-H28 61°; C14-C15-C16-C17 49°; hydrogen bond O21-H···O5 2.09 Å	0.0
2	C2-C3-C4-O5 1°; C3-C4-C6-C7 65°; C9-N10-C11-N12 -71°; N10-C11-N12-H28 58°; C14-C15-C16-C17 -62°; hydrogen bond O21-H···O5 1.87 Å	9.6
3	C2-C3-C4-O5 2°; C3-C4-C6-C7 69°; C9-N10-C11-N12 -80°; N10-C11-N12-H28 58°; C14-C15-C16-C17 -129°; hydrogen bond O21-H···O5 1.90 Å	10.5
4	C2-C3-C4-O5 -2°; C3-C4-C6-C7 138°; C9-N10-C11-N12 -119°; N10-C11-N12-H28 60°; C14-C15-C16-C17 173°	12.0
5	C2-C3-C4-O5 -1°; C3-C4-C6-C7 66°; C9-N10-C11-N12 -63°; N10-C11-N12-H28 -61°; C14-C15-C16-C17 -65°; hydrogen bond O21-H···O5 1.88 Å	21.6